Calculated positions (pm) and forces (nN, ±0.014), distorted molecules. Atoms in the order of the SMILES, hydrogens last

C=C(C)C1=C[C@@H](Cl)C1:

Energy above the relaxed shape: 45 zJ

atom  x (pm)  y (pm)  z (pm)  Fx (nN)  Fy (nN)  Fz (nN)
C1    171.6   148.7   11.4    -5.628   -8.679   3.353
C2    55.5    95.6    -42.9   2.675    2.080    0.423
C3    -6.9    159.7   -163.3  -0.196   -0.133   -0.055
C4    -11.0   -21.2   11.7    0.603    0.367    0.210
C5    -123.0  -89.0   -20.5   -0.089   -0.031   -0.051
C6    -111.6  -181.9  96.7    0.009    -0.003   -0.006
Cl7   -96.3   -355.8  57.6    -0.001   0.017    -0.002
C8    21.5    -109.2  131.0   0.013    -0.021   0.042
H9    218.7   228.7   -24.0   2.819    4.912    -2.237
H10   209.8   92.7    101.1   -0.143   1.471    -1.572
H11   51.1    245.6   -196.2  -0.019   -0.005   -0.008
H12   -13.2   88.5    -245.7  -0.021   0.009    -0.038
H13   -108.5  192.6   -141.1  -0.020   0.018    -0.034
H14   -197.1  -80.6   -98.6   0.009    0.008    -0.009
H15   -189.4  -174.6  172.2   -0.005   0.000    -0.003
H16   23.9    -60.2   228.3   0.002    -0.008   -0.012
H17   109.0   -172.7  119.0   -0.009   -0.001   0.001

CC(C)C[C@@H](Br)[S@@](C)=O:

Energy above the relaxed shape: 251 zJ

atom  x (pm)  y (pm)  z (pm)  Fx (nN)  Fy (nN)  Fz (nN)
C1    109.2   -217.2  83.9    -1.886   -0.005   -0.723
C2    115.8   -80.7   4.3     5.117    -4.020   3.769
C3    225.5   -0.2    79.2    -0.280   4.384    -6.646
C4    -16.3   -15.8   6.4     -1.622   1.690    -4.106
C5    -12.8   109.8   -85.6   0.227    2.908    1.845
Br6   -3.9    66.9    -274.9  0.190    0.153    0.490
S7    -161.4  225.5   -61.8   -0.082   -2.651   7.714
C8    -291.1  98.6    -83.1   -0.945   5.786    -1.671
O9    -169.3  244.5   99.9    0.891    -0.125   -6.677
H10   61.1    -199.1  182.6   1.422    -0.155   -0.454
H11   204.8   -276.0  88.3    -1.397   1.413    0.222
H12   33.5    -279.5  34.1    0.531    -0.247   -0.107
H13   160.3   -110.9  -94.1   -1.481   1.247    0.757
H14   319.6   -50.0   85.2    1.077    -0.664   -0.911
H15   209.0   32.4    175.4   -2.054   0.612    3.668
H16   236.2   104.0   18.6    0.628    -3.706   2.117
H17   -52.4   14.9    103.2   0.279    0.228    0.828
H18   -91.7   -82.2   -39.1   0.330    0.108    0.448
H19   70.2    185.5   -58.6   -1.667   -2.424   -0.984
H20   -278.5  63.2    -181.0  -0.124   -1.249   -2.165
H21   -379.6  166.8   -80.5   0.559    -1.647   0.234
H22   -291.5  24.6    -10.5   0.287    -1.633   2.353

COc1ccc([C@@H]2CCC=C[C@H]2SC)cc1:

Energy above the relaxed shape: 1383 zJ

atom  x (pm)  y (pm)  z (pm)  Fx (nN)  Fy (nN)  Fz (nN)
C1    -241.9  398.0   -215.1  -3.876   5.036    3.742
O2    -129.2  328.0   -234.6  0.087    2.573    -2.690
C3    -97.8   242.2   -140.3  15.161   0.551    -21.554
C4    14.7    167.9   -189.1  4.196    -3.342   1.333
C5    65.8    65.3    -104.5  -0.556   6.928    -8.678
C6    19.3    46.0    11.8    -10.420  -4.084   14.021
C7    61.6    -74.4   105.5   -0.101   4.593    0.905
C8    200.9   -44.0   144.8   4.230    -2.662   6.156
C9    237.8   -141.8  275.0   11.575   -6.136   -20.488
C10   207.5   -284.5  233.6   -6.002   -0.958   -6.107
C11   125.1   -331.2  122.9   10.931   33.002   9.317
C12   55.8    -206.2  43.7    -2.358   -7.034   -0.392
S13   -128.1  -259.8  28.2    1.315    0.493    0.162
C14   -180.7  -188.7  -133.1  5.606    -3.816   5.359
C15   -101.9  116.6   51.3    1.268    -3.376   3.117
C16   -150.0  210.3   -37.9   -12.722  -2.401   20.179
H17   -259.6  475.1   -290.6  0.313    -1.193   -0.701
H18   -237.4  466.5   -120.1  0.084    -2.091   -1.812
H19   -329.1  332.9   -200.6  -0.040   0.314    -0.466
H20   87.7    174.1   -277.5  -3.428   1.549    1.377
H21   153.3   24.0    -127.4  5.289    -3.186   -2.403
H22   1.5     -77.4   202.0   0.527    0.494    -2.158
H23   224.5   53.9    182.8   -0.975   1.174    -0.208
H24   279.0   -64.3   72.5    -0.313   -0.409   -0.762
H25   369.0   -152.4  283.6   -5.687   1.283    -0.254
H26   211.0   -114.8  357.0   -5.851   5.139    15.334
H27   250.6   -360.1  287.7   1.657    -2.750   2.495
H28   94.5    -409.5  108.8   -8.272   -24.199  -4.502
H29   94.3    -214.4  -56.9   0.193    0.732    -0.725
H30   -179.9  -91.7   -131.1  -0.750   8.898    0.605
H31   -267.0  -230.5  -149.7  -7.437   -3.388   -1.997
H32   -106.5  -216.6  -195.6  3.109    -1.931   -3.955
H33   -163.4  93.4    153.1   2.939    0.818    -4.328
H34   -238.4  267.7   -6.8    0.302    -0.623   0.074

CC(=O)Oc1ccc(-c2ccncc2)[nH]1:

Energy above the relaxed shape: 61 zJ

atom  x (pm)  y (pm)  z (pm)  Fx (nN)  Fy (nN)  Fz (nN)
C1    -348.7  -50.9   -332.6  -1.379   -0.447   1.279
C2    -233.8  -23.1   -242.0  0.403    -0.297   0.731
O3    -148.5  61.3    -259.1  -0.801   -0.927   0.433
O4    -240.2  -109.5  -135.3  2.089    1.449    0.331
C5    -140.6  -104.1  -35.4   -1.827   0.231    -1.497
C6    -136.7  -188.4  70.6    0.541    -0.697   1.442
C7    -24.8   -145.4  149.5   -0.723   0.162    -1.903
C8    33.4    -38.6   83.9    0.829    0.357    1.801
C9    150.3   42.9    122.1   -1.960   0.086    -2.712
C10   239.1   -3.1    213.1   4.339    0.052    3.111
C11   355.7   75.5    248.0   -3.924   -1.801   -0.808
N12   373.9   193.8   191.9   2.568    0.195    1.873
C13   288.8   239.2   102.2   -1.895   -2.622   -0.881
C14   178.3   164.8   59.1    -1.151   2.163    -0.595
N15   -41.1   -11.3   -26.2   -0.850   -0.039   -1.404
H16   -444.9  -31.8   -277.8  1.486    -0.087   -0.985
H17   -338.0  10.0    -419.5  -0.283   0.668    -0.791
H18   -348.8  -156.2  -360.5  0.037    0.062    0.054
H19   -204.5  -270.4  91.8    0.338    0.522    -0.233
H20   8.8     -190.0  239.0   0.403    -0.445   1.087
H21   225.4   -99.4   261.0   -0.023   0.134    -0.070
H22   422.4   38.3    326.8   -0.105   0.617    -0.880
H23   312.3   332.6   60.2    0.149    1.712    -0.779
H24   106.6   210.7   -14.9   1.543    -0.995   1.366
H25   -27.2   58.5    -97.2   0.191    -0.054   0.025